## Electron affinities of radicals, computed (isolated molecules, 298.15 K, ±0.02 eV)

radical: anion | electron affinity (eV)
CN(C[N+](=O)[O-])C(=O)[CH]P(C)C: CN(C[N+](=O)[O-])C(=O)[CH-]P(C)C | 2.354
Cc1ccc2ccc(C[O])nc2c1: Cc1ccc2ccc(C[O-])nc2c1 | 2.249
CP(C)[C]1C(=O)NC1c1ccncc1: CP(C)[C-]1C(=O)NC1c1ccncc1 | 2.314
CP(C)C1C(=O)[N]C1c1ccncc1: CP(C)C1C(=O)[N-]C1c1ccncc1 | 3.277
CC(C[SiH3])OC(=O)[CH]C=O: CC(C[SiH3])OC(=O)[CH-]C=O | 2.959
CC[N]S(=O)(=O)c1cccc(C#N)c1: CC[N-]S(=O)(=O)c1cccc(C#N)c1 | 3.493
[CH2]C(=O)Oc1cccc(C(=O)OCF)c1: [CH2-]C(=O)Oc1cccc(C(=O)OCF)c1 | 2.423
CN(C)[C](CO)C(=O)NCC=O: CN(C)[C-](CO)C(=O)NCC=O | 1.769
CN(C)C(CO)C(=O)[N]CC=O: CN(C)C(CO)C(=O)[N-]CC=O | 3.489
CN(C)C(CO)C(=O)N[CH]C=O: CN(C)C(CO)C(=O)N[CH-]C=O | 2.193
[CH2]S(=O)(=O)C1CCC(CN)CC1: [CH2-]S(=O)(=O)C1CCC(CN)CC1 | 2.309
CS(=O)(=O)[C]1CCC(CN)CC1: CS(=O)(=O)[C-]1CCC(CN)CC1 | 1.851
CS(=O)(=O)C1CCC(C[NH])CC1: CS(=O)(=O)C1CCC(C[NH-])CC1 | 1.095
CO[C]1C(=O)NC1c1ccc(C#N)cc1: CO[C-]1C(=O)NC1c1ccc(C#N)cc1 | 1.907